A distorted molecule: calculated forces (meV/Å, ±9) and positions (Å); atoms in the order of the SMILES, hydrogens last

N#CC(=O)C(=O)[N+](=O)[O-]:

Energy above the relaxed shape: 1132 meV

Forces:
N1 1737 -264 1994
C2 -1173 -51 -1433
C3 -2459 3006 -6903
O4 -1225 -4555 6617
C5 4114 -488 -1269
O6 135 2423 1000
N7 -9932 -3779 1441
O8 1394 586 147
O9 7407 3123 -1594

Positions:
N1 -2.591 0.137 -1.302
C2 -1.815 -0.014 -0.422
C3 -0.764 -0.245 0.677
O4 -0.950 -0.856 1.597
C5 0.403 0.539 0.474
O6 0.704 1.558 0.919
N7 1.538 -0.221 -0.422
O8 0.976 -1.254 -0.886
O9 2.504 0.286 -0.628

Bond to hydrogen, length, relaxed length, force on H away from its neighbour: